## Enthalpies of homolysis (computed, gas phase, 298.15 K, machine-learned potential, ±2 kJ/mol)

### Oc1c[nH]c2cc(F)ccc12

bond: radicals formed; enthalpy of homolysis (kJ/mol)
O-H: [O]c1c[nH]c2cc(F)ccc12 + [H] (hydrogen atom); 313.8
N-H: OC1=C[N]c2cc(F)ccc21 + [H] (hydrogen atom); 349.6
C-H: Oc1[c][nH]c2cc(F)ccc12 + [H] (hydrogen atom); 470.3
C-O: [OH] (hydroxyl radical) + Fc1ccc2[c]c[nH]c2c1; 472.0
C-H: Oc1c[nH]c2cc(F)c[c]c12 + [H] (hydrogen atom); 473.0
C-H: Oc1c[nH]c2cc(F)[c]cc12 + [H] (hydrogen atom); 483.6
C-H: Oc1c[nH]c2[c]c(F)ccc12 + [H] (hydrogen atom); 486.8
C-F: Oc1c[nH]c2c[c]ccc12 + [F] (fluorine atom); 528.9

### Oc1ccc2c(-c3ccccc3)c[nH]c2c1

O-H: [O]c1ccc2c(-c3ccccc3)c[nH]c2c1 + [H] (hydrogen atom); 345.4
N-H: Oc1ccc2c(c1)[N]C=C2c1ccccc1 + [H] (hydrogen atom); 359.5
C-O: [OH] (hydroxyl radical) + [c]1ccc2c(-c3ccccc3)c[nH]c2c1; 464.4
C-H: Oc1ccc2c(-c3c[c]ccc3)c[nH]c2c1 + [H] (hydrogen atom); 470.1
C-H: Oc1ccc2c(-c3[c]cccc3)c[nH]c2c1 + [H] (hydrogen atom); 471.3
C-H: Oc1c[c]c2c(-c3ccccc3)c[nH]c2c1 + [H] (hydrogen atom); 471.3
C-H: Oc1ccc2c(-c3cc[c]cc3)c[nH]c2c1 + [H] (hydrogen atom); 472.3
C-H: Oc1[c]cc2c(-c3ccccc3)c[nH]c2c1 + [H] (hydrogen atom); 474.8
C-H: Oc1[c]c2[nH]cc(-c3ccccc3)c2cc1 + [H] (hydrogen atom); 479.7
C-H: Oc1ccc2c(-c3ccccc3)[c][nH]c2c1 + [H] (hydrogen atom); 498.7
C-C: Oc1ccc2[c]c[nH]c2c1 + [c]1ccccc1 (phenyl radical); 525.1

### Oc1ccc2c(Cc3ccccc3)c[nH]c2c1

O-H: [O]c1ccc2c(Cc3ccccc3)c[nH]c2c1 + [H] (hydrogen atom); 344.6
C-H: Oc1ccc2c([CH]c3ccccc3)c[nH]c2c1 + [H] (hydrogen atom); 347.3
N-H: Oc1ccc2c(c1)[N]C=C2Cc1ccccc1 + [H] (hydrogen atom); 370.4
C-C: [CH2]c1c[nH]c2cc(O)ccc12 + [c]1ccccc1 (phenyl radical); 378.1
C-C: Oc1ccc2[c]c[nH]c2c1 + [CH2]c1ccccc1 (benzyl radical); 412.5
C-O: [OH] (hydroxyl radical) + [c]1ccc2c(Cc3ccccc3)c[nH]c2c1; 464.3
C-H: Oc1ccc2c(Cc3c[c]ccc3)c[nH]c2c1 + [H] (hydrogen atom); 470.0
C-H: Oc1ccc2c(Cc3[c]cccc3)c[nH]c2c1 + [H] (hydrogen atom); 470.6
C-H: Oc1ccc2c(Cc3cc[c]cc3)c[nH]c2c1 + [H] (hydrogen atom); 471.9
C-H: Oc1c[c]c2c(Cc3ccccc3)c[nH]c2c1 + [H] (hydrogen atom); 473.4
C-H: Oc1[c]cc2c(Cc3ccccc3)c[nH]c2c1 + [H] (hydrogen atom); 474.8
C-H: Oc1[c]c2[nH]cc(Cc3ccccc3)c2cc1 + [H] (hydrogen atom); 479.7
C-H: Oc1ccc2c(Cc3ccccc3)[c][nH]c2c1 + [H] (hydrogen atom); 499.5

### Oc1ccc2c(F)c[nH]c2c1

O-H: [O]c1ccc2c(F)c[nH]c2c1 + [H] (hydrogen atom); 346.5
N-H: Oc1ccc2c(c1)[N]C=C2F + [H] (hydrogen atom); 360.5
C-O: [OH] (hydroxyl radical) + Fc1c[nH]c2c[c]ccc12; 464.7
C-H: Oc1[c]cc2c(F)c[nH]c2c1 + [H] (hydrogen atom); 476.1
C-H: Oc1c[c]c2c(F)c[nH]c2c1 + [H] (hydrogen atom); 477.4
C-H: Oc1[c]c2[nH]cc(F)c2cc1 + [H] (hydrogen atom); 481.1
C-H: Oc1ccc2c(F)[c][nH]c2c1 + [H] (hydrogen atom); 498.2
C-F: Oc1ccc2[c]c[nH]c2c1 + [F] (fluorine atom); 533.7